# Calculated proton affinities (gas phase, 298.15 K, ±1.9 kJ/mol)

## COOC=CCCl

| ion formed | atom | proton affinity (kJ/mol) |
| --- | --- | --- |
| CO[OH+]C=CCCl | O | 733.2 |

## CSC=COS(=O)(=O)O

| ion formed | atom | proton affinity (kJ/mol) |
| --- | --- | --- |
| C[SH+]C=COS(=O)(=O)O | S | 805.5 |
| CSC=COS(=O)(O)=[OH+] | O | 784.1 |
| CSC=C[OH+]S(=O)(=O)O | O | 716.4 |

## N#Cc1coc(CO)n1

| ion formed | atom | proton affinity (kJ/mol) |
| --- | --- | --- |
| N#Cc1coc(CO)[nH+]1 | N | 852.6 |
| [NH+]#Cc1coc(CO)n1 | N | 784.8 |

## CNC(=O)C(C)N

| ion formed | atom | proton affinity (kJ/mol) |
| --- | --- | --- |
| CNC(=O)C(C)[NH3+] | N | 932.2 |
| CNC(=[OH+])C(C)N | O | 928.0 |

## CCCSC

| ion formed | atom | proton affinity (kJ/mol) |
| --- | --- | --- |
| CCC[SH+]C | S | 848.3 |

## Cc1cccnc1C

| ion formed | atom | proton affinity (kJ/mol) |
| --- | --- | --- |
| Cc1ccc[nH+]c1C | N | 959.5 |